## Bond dissociation enthalpy by substituent, computed (isolated molecules, 298.15 K, from a machine-learned potential, ±0.03 eV)

{"substituent": "formyl", "molecule": "O=Cc1cccc2ccc(Cl)cc12", "product": "O=Cc1cc[c]c2ccc(Cl)cc12 + [H]", "bond_dissociation_enthalpy_ev": 4.908}
{"substituent": "hydroxy", "molecule": "Oc1cccc2ccc(Cl)cc12", "product": "Oc1cc[c]c2ccc(Cl)cc12 + [H]", "bond_dissociation_enthalpy_ev": 4.948}
{"substituent": "acetyl", "molecule": "CC(=O)c1cccc2ccc(Cl)cc12", "product": "CC(=O)c1cc[c]c2ccc(Cl)cc12 + [H]", "bond_dissociation_enthalpy_ev": 4.907}
{"substituent": "chloro", "molecule": "Clc1ccc2cccc(Cl)c2c1", "product": "Clc1ccc2[c]ccc(Cl)c2c1 + [H]", "bond_dissociation_enthalpy_ev": 4.935}
{"substituent": "cyano", "molecule": "N#Cc1cccc2ccc(Cl)cc12", "product": "N#Cc1cc[c]c2ccc(Cl)cc12 + [H]", "bond_dissociation_enthalpy_ev": 4.923}
{"substituent": "methylthio", "molecule": "CSc1cccc2ccc(Cl)cc12", "product": "CSc1cc[c]c2ccc(Cl)cc12 + [H]", "bond_dissociation_enthalpy_ev": 4.913}
{"substituent": "tert-butyl", "molecule": "CC(C)(C)c1cccc2ccc(Cl)cc12", "product": "CC(C)(C)c1cc[c]c2ccc(Cl)cc12 + [H]", "bond_dissociation_enthalpy_ev": 4.917}
{"substituent": "methoxycarbonyl", "molecule": "COC(=O)c1cccc2ccc(Cl)cc12", "product": "COC(=O)c1cc[c]c2ccc(Cl)cc12 + [H]", "bond_dissociation_enthalpy_ev": 4.907}
{"substituent": "hydroxymethyl", "molecule": "OCc1cccc2ccc(Cl)cc12", "product": "OCc1cc[c]c2ccc(Cl)cc12 + [H]", "bond_dissociation_enthalpy_ev": 4.912}
{"substituent": "carbamoyl", "molecule": "NC(=O)c1cccc2ccc(Cl)cc12", "product": "NC(=O)c1cc[c]c2ccc(Cl)cc12 + [H]", "bond_dissociation_enthalpy_ev": 4.910}
{"substituent": "carboxy", "molecule": "O=C(O)c1cccc2ccc(Cl)cc12", "product": "O=C(O)c1cc[c]c2ccc(Cl)cc12 + [H]", "bond_dissociation_enthalpy_ev": 4.906}
{"substituent": "acetamido", "molecule": "CC(=O)Nc1cccc2ccc(Cl)cc12", "product": "CC(=O)Nc1cc[c]c2ccc(Cl)cc12 + [H]", "bond_dissociation_enthalpy_ev": 4.934}

{"substituent": "cyano", "molecule": "N#CN1CCN(Cc2ccccc2)CC1", "product": "N#CN1C[CH]N(Cc2ccccc2)CC1 + [H]", "bond_dissociation_enthalpy_ev": 4.051}
{"substituent": "mercapto", "molecule": "SN1CCN(Cc2ccccc2)CC1", "product": "SN1C[CH]N(Cc2ccccc2)CC1 + [H]", "bond_dissociation_enthalpy_ev": 4.061}
{"substituent": "methoxy", "molecule": "CON1CCN(Cc2ccccc2)CC1", "product": "CON1C[CH]N(Cc2ccccc2)CC1 + [H]", "bond_dissociation_enthalpy_ev": 4.060}
{"substituent": "acetoxy", "molecule": "CC(=O)ON1CCN(Cc2ccccc2)CC1", "product": "CC(=O)ON1C[CH]N(Cc2ccccc2)CC1 + [H]", "bond_dissociation_enthalpy_ev": 4.073}
{"substituent": "hydroxymethyl", "molecule": "OCN1CCN(Cc2ccccc2)CC1", "product": "OCN1C[CH]N(Cc2ccccc2)CC1 + [H]", "bond_dissociation_enthalpy_ev": 4.129}
{"substituent": "cyclopropyl", "molecule": "c1ccc(CN2CCN(C3CC3)CC2)cc1", "product": "[CH]1CN(C2CC2)CCN1Cc1ccccc1 + [H]", "bond_dissociation_enthalpy_ev": 4.046}
{"substituent": "amino", "molecule": "NN1CCN(Cc2ccccc2)CC1", "product": "NN1C[CH]N(Cc2ccccc2)CC1 + [H]", "bond_dissociation_enthalpy_ev": 4.052}
{"substituent": "hydroxy", "molecule": "ON1CCN(Cc2ccccc2)CC1", "product": "ON1C[CH]N(Cc2ccccc2)CC1 + [H]", "bond_dissociation_enthalpy_ev": 4.101}
{"substituent": "ethynyl", "molecule": "C#CN1CCN(Cc2ccccc2)CC1", "product": "C#CN1C[CH]N(Cc2ccccc2)CC1 + [H]", "bond_dissociation_enthalpy_ev": 4.051}
{"substituent": "methylthio", "molecule": "CSN1CCN(Cc2ccccc2)CC1", "product": "CSN1C[CH]N(Cc2ccccc2)CC1 + [H]", "bond_dissociation_enthalpy_ev": 4.009}
{"substituent": "carbamoyl", "molecule": "NC(=O)N1CCN(Cc2ccccc2)CC1", "product": "NC(=O)N1C[CH]N(Cc2ccccc2)CC1 + [H]", "bond_dissociation_enthalpy_ev": 4.049}
{"substituent": "H", "molecule": "c1ccc(CN2CCNCC2)cc1", "product": "[CH]1CNCCN1Cc1ccccc1 + [H]", "bond_dissociation_enthalpy_ev": 4.026}

{"substituent": "formyl", "molecule": "COP(=O)(OC)Oc1ccc(C=O)cc1", "product": "COP(=O)(OC)Oc1[c]cc(C=O)cc1 + [H]", "bond_dissociation_enthalpy_ev": 4.989}
{"substituent": "methylthio", "molecule": "COP(=O)(OC)Oc1ccc(SC)cc1", "product": "COP(=O)(OC)Oc1[c]cc(SC)cc1 + [H]", "bond_dissociation_enthalpy_ev": 4.978}
{"substituent": "H", "molecule": "COP(=O)(OC)Oc1ccccc1", "product": "COP(=O)(OC)Oc1[c]cccc1 + [H]", "bond_dissociation_enthalpy_ev": 5.003}
{"substituent": "ethynyl", "molecule": "C#Cc1ccc(OP(=O)(OC)OC)cc1", "product": "C#Cc1c[c]c(OP(=O)(OC)OC)cc1 + [H]", "bond_dissociation_enthalpy_ev": 4.994}
{"substituent": "acetamido", "molecule": "COP(=O)(OC)Oc1ccc(NC(C)=O)cc1", "product": "COP(=O)(OC)Oc1[c]cc(NC(C)=O)cc1 + [H]", "bond_dissociation_enthalpy_ev": 4.979}
{"substituent": "vinyl", "molecule": "C=Cc1ccc(OP(=O)(OC)OC)cc1", "product": "C=Cc1c[c]c(OP(=O)(OC)OC)cc1 + [H]", "bond_dissociation_enthalpy_ev": 4.974}
{"substituent": "hydroxy", "molecule": "COP(=O)(OC)Oc1ccc(O)cc1", "product": "COP(=O)(OC)Oc1[c]cc(O)cc1 + [H]", "bond_dissociation_enthalpy_ev": 4.988}